## Conformers (calculated, gas phase, atoms numbered as in the SMILES, hydrogens last, ±0.4 kJ/mol)

### NC(=O)/C=C\[C@H](O)Br

conformer	shape	relative energy (kJ/mol)
1	H9-N1-C2-O3 1°; N1-C2-C4-C5 -179°; C4-C5-C6-O7 23°; C5-C6-O7-H14 -38°; hydrogen bond O7-H···O3 1.63 Å	0.00
2	H9-N1-C2-O3 -4°; N1-C2-C4-C5 -179°; C4-C5-C6-O7 -142°; C5-C6-O7-H14 177°	15.39
3	H9-N1-C2-O3 -12°; N1-C2-C4-C5 34°; C4-C5-C6-O7 30°; C5-C6-O7-H14 -51°	17.50
4	H9-N1-C2-O3 162°; N1-C2-C4-C5 -39°; C4-C5-C6-O7 -146°; C5-C6-O7-H14 175°	17.96
5	H9-N1-C2-O3 -175°; N1-C2-C4-C5 -165°; C4-C5-C6-O7 -75°; C5-C6-O7-H14 77°; hydrogen bond O7-H···O3 1.96 Å	20.89

### NC(=O)/C=C/[C@H](O)C=O

conformer	shape	relative energy (kJ/mol)
1	H10-N1-C2-O3 180°; N1-C2-C4-C5 180°; C4-C5-C6-O7 3°; C5-C6-O7-H15 -127°; C5-C6-C8-O9 127°; hydrogen bond O7-H···O9 2.04 Å	0.00
2	H10-N1-C2-O3 -170°; N1-C2-C4-C5 -176°; C4-C5-C6-O7 -133°; C5-C6-O7-H15 -123°; C5-C6-C8-O9 123°; hydrogen bond O7-H···O9 2.04 Å	6.81
3	H10-N1-C2-O3 9°; N1-C2-C4-C5 -24°; C4-C5-C6-O7 -135°; C5-C6-O7-H15 -124°; C5-C6-C8-O9 122°; hydrogen bond O7-H···O9 2.04 Å	9.01
4	H10-N1-C2-O3 -157°; N1-C2-C4-C5 28°; C4-C5-C6-O7 8°; C5-C6-O7-H15 -123°; C5-C6-C8-O9 125°; hydrogen bond O7-H···O9 2.03 Å	11.11
5	H10-N1-C2-O3 156°; N1-C2-C4-C5 -28°; C4-C5-C6-O7 1°; C5-C6-O7-H15 -124°; C5-C6-C8-O9 125°; hydrogen bond O7-H···O9 2.05 Å	11.83

### NC(=O)/C=C\[C@H](O)C=O

conformer	shape	relative energy (kJ/mol)
1	H10-N1-C2-O3 171°; N1-C2-C4-C5 167°; C4-C5-C6-O7 -158°; C5-C6-O7-H15 -122°; C5-C6-C8-O9 120°; hydrogen bond O7-H···O9 2.01 Å	0.00
2	H10-N1-C2-O3 -175°; N1-C2-C4-C5 -169°; C4-C5-C6-O7 -61°; C5-C6-O7-H15 69°; C5-C6-C8-O9 -27°; hydrogen bond O7-H···O3 1.84 Å	4.29
3	H10-N1-C2-O3 6°; N1-C2-C4-C5 166°; C4-C5-C6-O7 66°; C5-C6-O7-H15 -66°; C5-C6-C8-O9 -34°; hydrogen bond O7-H···O3 1.88 Å	7.34
4	H10-N1-C2-O3 -171°; N1-C2-C4-C5 38°; C4-C5-C6-O7 -82°; C5-C6-O7-H15 -127°; C5-C6-C8-O9 126°; hydrogen bond N1-H···O7 2.09 Å; hydrogen bond O7-H···O9 2.03 Å	13.95

### NC(=O)/C=C/[C@H](O)F

conformer	shape	relative energy (kJ/mol)
1	H9-N1-C2-O3 -2°; N1-C2-C4-C5 -179°; C4-C5-C6-O7 121°; C5-C6-O7-H14 -45°	0.00
2	H9-N1-C2-O3 -172°; N1-C2-C4-C5 -176°; C4-C5-C6-O7 -10°; C5-C6-O7-H14 172°	2.56
3	H9-N1-C2-O3 5°; N1-C2-C4-C5 178°; C4-C5-C6-O7 126°; C5-C6-O7-H14 170°	3.02
4	H9-N1-C2-O3 2°; N1-C2-C4-C5 178°; C4-C5-C6-O7 -117°; C5-C6-O7-H14 -47°	4.44
5	H9-N1-C2-O3 8°; N1-C2-C4-C5 -23°; C4-C5-C6-O7 -125°; C5-C6-O7-H14 175°	8.10